Effects of one substituent, computed (isolated molecules, 298.15 K, ±2 kJ/mol):

Bond dissociation enthalpy

substituent,molecule,product,bond dissociation enthalpy (kJ/mol)
dimethylamino,CN(C)CNc1cccc(Br)c1,CN(C)CNc1cc[c]c(Br)c1 + [H],481
methylthio,CSCNc1cccc(Br)c1,CSCNc1cc[c]c(Br)c1 + [H],481
ethynyl,C#CCNc1cccc(Br)c1,C#CCNc1cc[c]c(Br)c1 + [H],481
ethyl,CCCNc1cccc(Br)c1,CCCNc1cc[c]c(Br)c1 + [H],482
acetyl,CC(=O)CNc1cccc(Br)c1,CC(=O)CNc1cc[c]c(Br)c1 + [H],482

Proton affinity

substituent,molecule,product,proton affinity (kJ/mol)
carbamoyl,CN1CCN(C(N)=O)CC1,C[NH+]1CCN(C(N)=O)CC1,953
amino,CN1CCN(N)CC1,C[NH+]1CCN(N)CC1,957
H,CN1CCNCC1,C[NH+]1CCNCC1,965
hydroxymethyl,CN1CCN(CO)CC1,C[NH+]1CCN(CO)CC1,971
isopropyl,CC(C)N1CCN(C)CC1,CC(C)N1CC[NH+](C)CC1,972